# Enthalpies of homolysis of CSCSCC#N (calculated, gas phase, 298.15 K, machine-learned potential, ±1.8 kJ/mol)

{"bond": "C-S", "radicals_formed": "CSC[S] + [CH2]C#N", "enthalpy_of_homolysis_kj_per_mol": 276}
{"bond": "C-S", "radicals_formed": "C[S] + [CH2]SCC#N", "enthalpy_of_homolysis_kj_per_mol": 287}
{"bond": "C-S", "radicals_formed": "[CH2]SC + N#CC[S]", "enthalpy_of_homolysis_kj_per_mol": 293}
{"bond": "C-S", "radicals_formed": "[CH3] + N#CCSC[S]", "enthalpy_of_homolysis_kj_per_mol": 316}
{"bond": "C-H", "radicals_formed": "CSCS[CH]C#N + [H]", "enthalpy_of_homolysis_kj_per_mol": 365}
{"bond": "C-H", "radicals_formed": "CS[CH]SCC#N + [H]", "enthalpy_of_homolysis_kj_per_mol": 380}
{"bond": "C-H", "radicals_formed": "[CH2]SCSCC#N + [H]", "enthalpy_of_homolysis_kj_per_mol": 397}
{"bond": "C-C", "radicals_formed": "[CH2]SCSC + [C]#N", "enthalpy_of_homolysis_kj_per_mol": 469}